# Calculated vibrations (isolated molecules, harmonic)

## O=S(=O)(c1cccnc1)c1cc(OC(F)(F)F)co1, C10H6F3NO4S

Harmonic vibrations (cm^-1): 14, 22, 29, 50, 59, 89, 145, 149, 186, 226, 290, 313, 321, 356, 367, 397, 403, 456, 465, 496, 551, 565, 614, 622, 633, 638, 668, 698, 714, 759, 776, 814, 820, 861, 911, 936, 957, 990, 1015, 1015, 1038, 1052, 1107, 1127, 1142, 1165, 1201, 1220, 1225, 1237, 1257, 1267, 1307, 1318, 1356, 1403, 1411, 1449, 1501, 1542, 1618, 1621, 1646, 3182, 3191, 3207, 3219, 3287, 3298
Zero-point energy: 100.1 kcal/mol
Entropy at 298.15 K (vibrations below 60 cm^-1 counted as 60): 540.0 J/(mol K)
Rotational constants (GHz): 0.630, 0.189, 0.171

## O=S(=O)(c1cccnc1)c1ccc[nH]1, C9H8N2O2S

Harmonic vibrations (cm^-1): 28, 48, 58, 151, 158, 199, 269, 314, 341, 357, 399, 463, 474, 554, 563, 622, 626, 639, 671, 716, 752, 759, 818, 837, 895, 900, 953, 955, 986, 1013, 1038, 1049, 1052, 1094, 1122, 1135, 1140, 1184, 1219, 1255, 1264, 1282, 1354, 1386, 1427, 1447, 1471, 1477, 1501, 1573, 1618, 1621, 3181, 3192, 3204, 3217, 3255, 3267, 3278, 3654
Zero-point energy: 102.2 kcal/mol
Entropy at 298.15 K (vibrations below 60 cm^-1 counted as 60): 449.0 J/(mol K)
Rotational constants (GHz): 1.097, 0.459, 0.428

## O=S(=O)(c1cccnc1)c1cccc(CNC(F)(F)F)n1, C12H10F3N3O2S

Harmonic vibrations (cm^-1): 18, 21, 32, 41, 45, 51, 119, 132, 174, 180, 204, 251, 278, 294, 302, 314, 361, 397, 421, 437, 440, 462, 486, 547, 568, 577, 594, 610, 625, 636, 668, 693, 715, 745, 759, 778, 806, 819, 863, 909, 935, 960, 988, 1008, 1013, 1016, 1018, 1039, 1052, 1098, 1119, 1123, 1135, 1145, 1164, 1183, 1203, 1214, 1220, 1260, 1266, 1291, 1296, 1356, 1358, 1383, 1390, 1448, 1453, 1482, 1495, 1501, 1535, 1610, 1619, 1621, 1637, 3067, 3125, 3183, 3193, 3197, 3203, 3208, 3218, 3226, 3544
Zero-point energy: 137.5 kcal/mol
Entropy at 298.15 K (vibrations below 60 cm^-1 counted as 60): 575.8 J/(mol K)
Rotational constants (GHz): 0.382, 0.281, 0.191

## O=S(=O)(c1cccnc1)c1nc2c(c3nscc13)CCCC2, C15H13N3O2S2

Harmonic vibrations (cm^-1): 9, 30, 42, 70, 79, 123, 135, 177, 184, 190, 219, 234, 258, 278, 313, 318, 382, 397, 399, 431, 442, 466, 479, 498, 530, 553, 593, 621, 621, 636, 654, 677, 714, 742, 758, 776, 816, 819, 836, 840, 867, 893, 902, 918, 955, 958, 984, 987, 1013, 1038, 1049, 1052, 1096, 1108, 1124, 1136, 1140, 1160, 1182, 1191, 1205, 1220, 1238, 1267, 1274, 1291, 1319, 1356, 1369, 1374, 1375, 1382, 1389, 1392, 1449, 1459, 1475, 1482, 1498, 1502, 1506, 1518, 1546, 1620, 1623, 1631, 3026, 3027, 3031, 3037, 3084, 3085, 3092, 3094, 3179, 3194, 3208, 3222, 3261
Zero-point energy: 165.0 kcal/mol
Entropy at 298.15 K (vibrations below 60 cm^-1 counted as 60): 570.3 J/(mol K)
Rotational constants (GHz): 0.355, 0.195, 0.140

## O=S(=O)(c1cccs1)c1cccc2ncccc12, C13H9NO2S2

Harmonic vibrations (cm^-1): 20, 40, 49, 108, 152, 169, 178, 199, 271, 289, 302, 320, 378, 416, 456, 473, 483, 527, 539, 553, 564, 588, 606, 656, 662, 701, 730, 760, 766, 818, 821, 843, 853, 866, 874, 931, 957, 976, 986, 1004, 1008, 1035, 1056, 1083, 1089, 1111, 1152, 1171, 1184, 1224, 1237, 1254, 1271, 1351, 1378, 1381, 1393, 1420, 1442, 1447, 1498, 1535, 1550, 1608, 1636, 1656, 3166, 3197, 3204, 3212, 3218, 3223, 3236, 3239, 3252
Zero-point energy: 121.5 kcal/mol
Entropy at 298.15 K (vibrations below 60 cm^-1 counted as 60): 500.4 J/(mol K)
Rotational constants (GHz): 0.569, 0.294, 0.260

## O=S(=O)(c1ccn[nH]1)[C@@H]1CC[C@@H]2CCC[C@]23SCCCCC[C@H]13, C17H26N2O2S2

Harmonic vibrations (cm^-1): 34, 46, 54, 71, 96, 119, 135, 139, 169, 174, 188, 197, 208, 223, 241, 244, 262, 283, 299, 304, 341, 364, 374, 384, 430, 440, 454, 497, 518, 532, 554, 577, 604, 623, 646, 658, 666, 682, 714, 739, 780, 790, 800, 812, 816, 862, 867, 900, 901, 916, 931, 934, 945, 952, 965, 1001, 1004, 1010, 1036, 1042, 1052, 1055, 1067, 1074, 1089, 1111, 1124, 1128, 1132, 1140, 1164, 1170, 1175, 1180, 1203, 1222, 1229, 1234, 1249, 1258, 1265, 1278, 1280, 1289, 1298, 1305, 1316, 1326, 1330, 1332, 1333, 1344, 1353, 1362, 1364, 1372, 1374, 1385, 1390, 1394, 1403, 1418, 1441, 1459, 1478, 1485, 1487, 1490, 1494, 1496, 1505, 1507, 1513, 1516, 1558, 2991, 3024, 3025, 3034, 3038, 3042, 3043, 3053, 3057, 3060, 3062, 3064, 3070, 3075, 3086, 3087, 3099, 3101, 3107, 3114, 3117, 3123, 3129, 3260, 3279, 3643
Zero-point energy: 264.9 kcal/mol
Entropy at 298.15 K (vibrations below 60 cm^-1 counted as 60): 619.5 J/(mol K)
Rotational constants (GHz): 0.410, 0.157, 0.133